Distorted molecules, calculated positions (Å) and forces (eV/Å, ±0.009). Atoms in the order of the SMILES, hydrogens last

O=CCC(S)CC=O

Energy above the relaxed shape: 7.930 eV

16
positions, forces
O -0.312 -1.234 -2.285 -9.495 6.038 -10.195
C 0.257 -1.605 -1.441 10.241 -4.895 9.580
C 0.369 -1.174 0.137 -3.678 -1.802 -7.149
C -0.779 -0.338 0.332 4.641 6.385 2.145
S -0.868 -0.218 2.078 -11.170 -5.034 -0.750
C -0.478 1.194 -0.228 -7.876 -1.932 -3.349
C 0.718 1.758 0.228 -13.494 12.593 -16.525
O 1.367 1.427 0.958 15.790 -7.548 16.539
H 1.052 -2.314 -1.795 0.492 -0.770 1.321
H 1.328 -0.935 0.195 3.728 1.755 0.996
H 0.209 -2.127 0.406 -0.368 -3.325 2.280
H -1.686 -0.496 -0.056 -3.160 -1.717 -1.258
H 0.028 0.285 2.519 8.885 4.806 2.931
H -1.606 1.914 -0.008 3.771 -1.816 0.050
H -0.692 1.208 -1.404 1.316 -0.106 2.306
H 0.749 3.096 -0.360 0.378 -2.631 1.075

CC(=O)CC=C=CCc1ccc(F)cc1

Energy above the relaxed shape: 1.771 eV

28
positions, forces
C 2.640 0.470 -1.446 1.592 2.145 0.174
C 1.699 1.532 -0.902 1.202 -3.527 2.813
O 0.971 2.142 -1.582 -1.746 2.203 -1.885
C 1.638 1.560 0.665 -2.081 2.725 -1.364
C 0.198 2.032 1.099 0.679 -1.382 0.694
C -0.526 1.232 1.900 3.731 4.783 -4.057
C -1.279 0.464 2.519 -1.234 -1.670 5.018
C -2.074 -0.607 1.908 -0.133 2.572 -3.303
C -1.576 -0.927 0.503 1.160 -3.446 4.251
C -1.873 -0.217 -0.552 0.521 0.248 -2.804
C -1.283 -0.537 -1.784 -0.770 2.622 -3.344
C -0.340 -1.483 -1.967 -1.808 -1.418 4.918
F 0.072 -1.832 -3.127 1.300 -0.508 -2.144
C -0.109 -2.322 -0.788 1.461 0.300 -3.341
C -0.683 -2.069 0.392 -1.093 1.958 0.360
H 2.332 -0.517 -1.242 -0.726 -1.053 0.179
H 3.618 0.596 -0.935 -0.405 -0.119 -0.276
H 2.787 0.671 -2.498 -0.044 -0.322 -0.280
H 1.800 0.615 1.091 0.693 -1.156 0.465
H 2.388 2.324 0.915 -0.013 -0.390 0.475
H -0.177 2.977 0.687 0.078 -0.527 0.304
H -1.212 0.561 3.670 -0.523 -0.370 -1.763
H -3.081 -0.271 1.866 -1.149 0.295 -0.154
H -2.067 -1.372 2.535 0.137 -3.778 2.365
H -2.541 0.575 -0.516 -1.094 1.357 0.113
H -1.549 0.062 -2.743 0.286 -0.932 1.870
H 0.594 -3.120 -0.936 0.137 -0.429 0.176
H -0.412 -2.673 1.229 -0.156 -0.180 0.540

CC(=O)OCC(=O)C1CC1

Energy above the relaxed shape: 1.369 eV

20
positions, forces
C 2.537 2.678 0.172 -1.208 1.883 -1.176
C 1.439 1.838 -0.432 2.253 -1.415 -0.555
O 0.445 2.215 -0.954 -0.501 -0.280 0.264
O 1.915 0.443 -0.516 -1.580 3.122 1.108
C 0.844 -0.403 -0.781 1.406 -0.753 -5.197
C -0.191 -0.610 0.184 2.580 2.322 3.338
O -0.031 -0.060 1.265 -0.679 0.189 0.665
C -1.236 -1.433 -0.127 -4.772 -4.177 -2.936
C -2.002 -2.247 1.027 0.049 2.009 -3.541
C -2.670 -1.095 0.322 2.155 0.098 2.201
H 3.477 2.444 -0.294 0.265 -0.019 -0.427
H 2.660 2.434 1.185 -0.033 -0.255 1.482
H 2.270 3.796 0.050 0.496 -1.946 0.206
H 1.391 -1.299 -1.088 -0.584 -0.555 0.424
H 0.327 -0.145 -1.776 0.588 0.107 1.180
H -1.205 -1.920 -1.183 0.036 0.759 2.070
H -2.320 -3.203 0.751 -0.161 -1.277 -0.203
H -1.487 -2.086 1.896 0.658 0.335 2.276
H -2.734 -0.205 0.919 0.033 0.359 0.031
H -3.491 -1.256 -0.292 -1.003 -0.505 -1.209

O=[N+]([O-])Oc1cccc(CF)c1

Energy above the relaxed shape: 0.587 eV

18
positions, forces
O 0.121 -0.787 -2.970 0.013 -0.017 0.005
N 0.899 -1.643 -2.658 -0.007 0.021 -0.018
O 1.578 -2.364 -3.322 0.003 -0.004 0.001
O 1.083 -1.882 -1.241 -0.004 0.017 0.015
C 0.293 -1.052 -0.447 -0.079 0.066 -0.021
C -0.969 -1.483 -0.078 0.002 0.019 0.015
C -1.722 -0.678 0.770 -0.052 -0.028 -0.043
C -1.205 0.526 1.228 -0.011 -0.089 -0.094
C 0.069 0.945 0.844 -0.046 0.600 1.310
C 0.581 2.270 1.471 0.581 -0.370 -9.805
F 1.923 2.421 1.012 -0.739 0.015 1.074
C 0.827 0.148 -0.002 0.112 0.220 0.043
H -1.344 -2.426 -0.449 -0.001 -0.007 0.007
H -2.709 -0.994 1.075 -0.005 -0.006 -0.002
H -1.797 1.145 1.891 0.003 -0.016 0.016
H 0.041 3.089 0.891 0.420 -0.773 1.298
H 0.504 2.328 2.425 -0.225 0.357 6.174
H 1.818 0.446 -0.308 0.033 -0.006 0.023

CC[C@@](O)(C#N)N(C)C

Energy above the relaxed shape: 4.082 eV

21
positions, forces
C 0.021 -1.363 2.080 -4.459 -4.475 8.684
C 0.148 -0.155 1.495 -1.044 5.611 -3.483
C 0.130 -0.329 -0.039 1.515 -2.579 3.836
O 1.034 -1.415 -0.265 3.042 0.668 -1.212
C -1.129 -0.979 -0.431 -1.713 0.520 -0.909
N -2.164 -1.360 -0.803 0.732 0.141 0.367
N 0.577 0.831 -0.586 1.512 -2.107 -8.210
C 0.419 0.505 -2.152 1.840 0.143 -0.237
C -0.244 1.921 -0.641 1.200 0.549 8.467
H -0.976 -1.897 2.129 0.614 0.745 -1.444
H -0.124 -1.169 3.269 1.080 -0.292 -2.013
H 0.694 -2.128 2.024 2.172 -1.405 -0.578
H 1.014 0.449 1.787 0.120 -0.369 -0.296
H -0.723 0.494 1.687 0.194 -0.162 0.380
H 2.002 -1.070 -0.369 -2.807 -0.528 0.394
H -0.562 0.453 -2.586 -1.126 0.346 0.819
H 0.841 -0.406 -2.483 0.733 -1.256 0.446
H 0.943 1.219 -2.763 0.325 0.812 0.283
H -0.167 2.292 0.418 0.375 0.978 -0.447
H 0.055 2.640 -1.212 1.458 3.903 -3.678
H -1.190 1.741 -0.510 -5.764 -1.244 -1.172

O=C(O)N([SiH3])Br

Energy above the relaxed shape: 0.120 eV

10
positions, forces
O 0.290 1.703 0.141 0.150 1.004 0.568
C 0.612 0.799 -0.573 -0.389 -2.154 -1.306
O 1.348 0.857 -1.697 -0.311 -0.728 0.601
N 0.127 -0.470 -0.332 -0.352 0.496 1.042
Si -0.898 -0.610 1.124 -0.484 0.813 -0.289
Br 0.487 -1.946 -1.366 0.173 0.002 -0.217
H 1.607 1.756 -1.767 0.501 1.362 -0.301
H -0.134 -0.230 2.338 -0.133 -0.122 -0.247
H -2.148 0.243 0.974 0.765 -0.387 0.083
H -1.320 -2.004 1.131 0.079 -0.284 0.066